**Conformers of CNc1c(SCC(=O)O)cc(C(=O)OC)cc1S(C)(=O)=O (computed, gas phase, atoms numbered as in the SMILES, hydrogens last, ±0.4 kJ/mol)**

conformer	shape	relative energy (kJ/mol)
1	C1-N2-C3-C4 32°; C3-C4-S5-C6 84°; C4-S5-C6-C7 -65°; S5-C6-C7-O8 103°; C6-C7-O9-H28 177°; hydrogen bond N2-H···O21 1.87 Å	0.00
2	C1-N2-C3-C4 39°; C3-C4-S5-C6 51°; C4-S5-C6-C7 50°; S5-C6-C7-O8 -135°; C6-C7-O9-H28 -10°; hydrogen bond N2-H···O20 1.89 Å	5.96
3	C1-N2-C3-C4 -45°; C3-C4-S5-C6 -61°; C4-S5-C6-C7 -68°; S5-C6-C7-O8 3°; C6-C7-O9-H28 -179°; hydrogen bond N2-H···O21 1.93 Å	9.04
4	C1-N2-C3-C4 -43°; C3-C4-S5-C6 -63°; C4-S5-C6-C7 -67°; S5-C6-C7-O8 -3°; C6-C7-O9-H28 -180°; hydrogen bond N2-H···O20 1.93 Å	9.08
5	C1-N2-C3-C4 72°; C3-C4-S5-C6 77°; C4-S5-C6-C7 -114°; S5-C6-C7-O8 -127°; C6-C7-O9-H28 -4°; hydrogen bond N2-H···O20 1.99 Å	14.13